Calculated effects of one substituent (isolated molecules, 298.15 K, machine-learned potential, ±0.6 kcal/mol):

**Bond dissociation enthalpy**

substituent: molecule; product; bond dissociation enthalpy (kcal/mol)
- 4-fluorophenyl: COC(Cc1ccc(F)cc1)(OC)C1CC1; [CH2]OC(Cc1ccc(F)cc1)(OC)C1CC1 + [H]; 96.1
- H: COC(C)(OC)C1CC1; [CH2]OC(C)(OC)C1CC1 + [H]; 96.2
- vinyl: C=CCC(OC)(OC)C1CC1; [CH2]OC(CC=C)(OC)C1CC1 + [H]; 96.6
- chloro: COC(CCl)(OC)C1CC1; [CH2]OC(CCl)(OC)C1CC1 + [H]; 97.3
- hydroxy: COC(CO)(OC)C1CC1; [CH2]OC(CO)(OC)C1CC1 + [H]; 97.4

- cyano: N#CCc1cccc(N[N+](=O)[O-])c1; [CH2]C#N + O=[N+]([O-])Nc1c[c]ccc1; 95.5
- methylthio: CSCc1cccc(N[N+](=O)[O-])c1; [CH2]SC + O=[N+]([O-])Nc1c[c]ccc1; 97.0
- methoxycarbonyl: COC(=O)Cc1cccc(N[N+](=O)[O-])c1; [CH2]C(=O)OC + O=[N+]([O-])Nc1c[c]ccc1; 99.0
- methoxy: COCc1cccc(N[N+](=O)[O-])c1; [CH2]OC + O=[N+]([O-])Nc1c[c]ccc1; 99.8
- fluoro: O=[N+]([O-])Nc1cccc(CF)c1; O=[N+]([O-])Nc1c[c]ccc1 + [CH2]F; 103.8

**Proton affinity**

substituent: molecule; product; proton affinity (kcal/mol)
- nitro: CC(C)(C)c1cnc([N+](=O)[O-])cn1; CC(C)(C)c1c[nH+]c([N+](=O)[O-])cn1; 203.7
- chloro: CC(C)(C)c1cnc(Cl)cn1; CC(C)(C)c1c[nH+]c(Cl)cn1; 210.4
- mercapto: CC(C)(C)c1cnc(S)cn1; CC(C)(C)c1c[nH+]c(S)cn1; 215.2
- H: CC(C)(C)c1cnccn1; CC(C)(C)c1c[nH+]ccn1; 216.5
- cyclopropyl: CC(C)(C)c1cnc(C2CC2)cn1; CC(C)(C)c1c[nH+]c(C2CC2)cn1; 222.0